Electron affinities of radicals (calculated, gas phase, 298.15 K, machine-learned potential, ±2 kJ/mol)

| radical | anion | electron affinity (kJ/mol) |
| --- | --- | --- |
| C=C[CH]C(=O)NCCO | C=C[CH-]C(=O)NCCO | 184 |
| C=CCC(=O)[N]CCO | C=CCC(=O)[N-]CCO | 306 |
| C=CCC(=O)NCC[O] | C=CCC(=O)NCC[O-] | 243 |
| CC([O])CON=O | CC([O-])CON=O | 237 |
| C=Cc1ccc([NH])nn1 | C=Cc1ccc([NH-])nn1 | 236 |
| [O]CCCc1ccco1 | [O-]CCCc1ccco1 | 194 |
| [NH]CN(C=O)CCCl | [NH-]CN(C=O)CCCl | 185 |
| [C]#CCC(C)CC | [C-]#CCC(C)CC | 282 |